**Tautomers, computed (isolated molecules, 298.15 K, machine-learned potential, ±1.9 kJ/mol)**

tautomer A: tautomer B; ΔH (A to B) (kJ/mol); ΔG (A to B) (kJ/mol); B at equilibrium (%)
CC(C)C=C(O)N(C)CCl: CC(C)CC(=O)N(C)CCl; -92; -93; >99
CC(C)C=C(O)N(C)CO: CC(C)CC(=O)N(C)CO; -103; -103; >99
CC(C)C=C(O)N(C)CS: CC(C)CC(=O)N(C)CS; -99; -99; >99